Calculated reaction energies (gas phase, 298.15 K, ±0.6 kcal/mol):

reaction	type	heat of reaction (kcal/mol)	ΔG (kcal/mol)
CCCC(=S)OCC(=O)O + CO = CCCC(=S)OCC(=O)OC + O	esterification with methanol	-5.2	-3.8
CCCC(=S)OCC(=O)O = CCCC(=S)OC + O=C=O	loss of carbon dioxide	-7.8	-19.2